Calculated positions (Å) and forces (eV/Å, ±0.009), a distorted molecule. Atoms in the order of the SMILES, hydrogens last

N#CC[C@@H](O)/C=C/c1ccncc1

Energy above the relaxed shape: 1.415 eV

23
positions, forces
N 0.705 -3.282 -1.967 0.000 0.004 0.001
C 1.188 -2.278 -2.276 -0.004 -0.013 -0.001
C 1.810 -1.003 -2.624 0.008 -0.001 0.021
C 2.044 -0.141 -1.383 -0.001 0.010 -0.010
O 2.781 0.975 -1.863 -0.022 -0.046 0.003
C 0.762 0.287 -0.743 -0.029 0.006 0.005
C 0.405 -0.088 0.489 -0.108 0.279 -0.257
C -0.835 0.283 1.179 2.300 -3.704 2.712
C -1.179 -0.360 2.366 0.482 -0.792 0.585
C -2.356 -0.010 3.017 -0.112 0.016 0.093
N -3.197 0.926 2.577 -0.811 -0.076 0.882
C -2.860 1.544 1.439 -3.396 -0.028 3.242
C -1.751 1.155 0.895 2.141 6.162 -10.092
H 2.766 -1.189 -3.110 0.003 -0.001 0.000
H 1.174 -0.467 -3.327 -0.013 0.014 -0.009
H 2.635 -0.715 -0.664 0.014 -0.003 0.002
H 2.898 1.588 -1.135 0.004 0.025 0.016
H 0.125 0.923 -1.349 -0.026 0.020 0.029
H 1.070 -0.745 1.042 -0.088 0.032 0.034
H -0.541 -1.130 2.778 -0.038 -0.053 0.108
H -2.635 -0.505 3.939 0.019 0.002 -0.020
H -3.547 2.305 1.093 0.320 -0.064 -0.221
H -1.506 1.820 -0.190 -0.642 -1.788 2.877